**Enthalpies of homolysis (calculated, gas phase, 298.15 K, ±2 kJ/mol)**

C#Cc1cocc1Br:

bond,radicals formed,enthalpy of homolysis (kJ/mol)
C-C,[C]#C + Brc1[c]coc1,617
C-H,[C]#Cc1cocc1Br + hydrogen atom ([H]),546
C-H,C#Cc1co[c]c1Br + hydrogen atom ([H]),509
C-H,C#Cc1[c]occ1Br + hydrogen atom ([H]),505
C-Br,C#Cc1[c]coc1 + bromine atom ([Br]),364

C#Cc1cocc1C#N:

bond,radicals formed,enthalpy of homolysis (kJ/mol)
C-C,[C]#C + N#Cc1[c]coc1,616
C-C,C#Cc1[c]coc1 + [C]#N,586
C-H,[C]#Cc1cocc1C#N + hydrogen atom ([H]),552
C-H,C#Cc1[c]occ1C#N + hydrogen atom ([H]),509
C-H,C#Cc1co[c]c1C#N + hydrogen atom ([H]),508

C#Cc1cocc1C(C)(C)C:

bond,radicals formed,enthalpy of homolysis (kJ/mol)
C-C,[C]#C + CC(C)(C)c1[c]coc1,614
C-H,[C]#Cc1cocc1C(C)(C)C + hydrogen atom ([H]),536
C-H,C#Cc1[c]occ1C(C)(C)C + hydrogen atom ([H]),503
C-H,C#Cc1co[c]c1C(C)(C)C + hydrogen atom ([H]),501
C-C,C#Cc1[c]coc1 + tert-butyl radical (C[C](C)C),456
C-H,C#Cc1cocc1C([CH2])(C)C + hydrogen atom ([H]),430
C-C,C#Cc1cocc1[C](C)C + methyl radical ([CH3]),366